## Geometry and vibrations (computed, isolated molecules, Å, at the energy minimum)

### O=S(=O)(Nc1nnon1)[C@H]1CCC[C@@H]2NCOC[C@@H]12, C9H15N5O4S

34
C9H15N5O4S
C -0.476 -1.329 -0.915
H 1.313 2.679 1.897
H 3.323 -0.369 -0.408
H 0.274 -3.307 -1.235
H 0.143 0.295 -2.143
C 1.933 -2.011 -0.710
S 1.358 0.494 1.373
N 0.615 1.965 1.731
H -2.975 -0.724 -0.224
N -1.560 3.035 4.134
C 0.601 -2.281 -1.401
H 1.846 -2.236 0.355
H 2.510 -0.365 -1.967
H -1.462 0.914 0.361
C -0.447 2.083 2.604
O 0.562 -0.533 1.951
H -0.673 -1.520 0.143
C 1.315 0.443 -0.419
O 2.722 0.684 1.745
H 2.704 -2.671 -1.110
O -2.320 0.754 -1.497
C -2.727 -0.594 -1.282
C -1.194 1.051 -0.691
N -0.480 3.134 3.499
H 0.721 -2.151 -2.483
H -0.949 2.099 -0.858
H 1.632 1.456 -0.682
O -2.235 1.929 3.675
C -0.036 0.136 -1.072
N -1.728 -1.565 -1.630
N -1.508 1.336 2.681
H -1.560 -1.528 -2.629
C 2.372 -0.562 -0.901
H -3.614 -0.739 -1.891

Vibrational wavenumbers, cm⁻¹: 26, 31, 65, 101, 108, 135, 158, 174, 216, 246, 272, 303, 318, 325, 347, 366, 376, 399, 424, 459, 496, 502, 536, 554, 595, 638, 649, 700, 715, 752, 773, 794, 824, 851, 871, 876, 891, 907, 934, 938, 978, 996, 1033, 1053, 1069, 1077, 1087, 1102, 1107, 1135, 1140, 1157, 1189, 1195, 1234, 1241, 1246, 1255, 1272, 1288, 1314, 1334, 1342, 1352, 1361, 1380, 1391, 1395, 1396, 1408, 1415, 1427, 1439, 1490, 1497, 1501, 1504, 1507, 1515, 1519, 1633, 2994, 3003, 3020, 3031, 3037, 3049, 3052, 3059, 3093, 3098, 3099, 3117, 3140, 3499, 3560
Zero-point energy: 714.6 kJ/mol
Entropy at 298.15 K (vibrations below 60 cm^-1 counted as 60): 531.7 J/(mol K)
Rotational constants (GHz): 0.538, 0.292, 0.216

### O=S(=O)(Nc1nnon1)c1cnnc(OC(F)(F)F)c1, C6H3F3N6O4S

23
C6H3F3N6O4S
F 0.082 -3.134 -3.883
N 0.957 -1.069 2.171
C 0.453 -0.102 2.876
C -0.277 -0.394 -1.834
N -1.390 0.185 -2.218
H -1.443 2.707 -0.161
O 0.699 3.263 1.269
C 0.551 0.057 -0.799
H -0.215 1.824 3.076
F -1.791 -2.425 -3.116
N 0.330 1.208 2.494
N -1.797 1.302 -1.602
N 0.002 -0.520 4.109
H 1.456 -0.459 -0.520
S 1.030 1.887 1.160
C -1.075 1.797 -0.611
C -0.580 -2.061 -3.494
C 0.112 1.193 -0.174
F -0.675 -1.230 -4.515
O 2.358 1.405 1.058
N 0.234 -1.754 4.171
O 0.148 -1.530 -2.459
O 0.832 -2.151 3.001

Vibrational wavenumbers, cm⁻¹: 12, 22, 30, 52, 86, 103, 108, 133, 164, 217, 234, 240, 284, 299, 331, 347, 361, 397, 431, 454, 467, 540, 544, 589, 622, 640, 645, 667, 703, 745, 747, 763, 778, 809, 866, 897, 921, 944, 946, 977, 1032, 1052, 1108, 1118, 1140, 1206, 1216, 1228, 1260, 1270, 1293, 1306, 1397, 1418, 1442, 1458, 1518, 1589, 1628, 1641, 3215, 3233, 3618
Zero-point energy: 332.0 kJ/mol
Entropy at 298.15 K (vibrations below 60 cm^-1 counted as 60): 555.2 J/(mol K)
Rotational constants (GHz): 0.503, 0.185, 0.153